# Bond lengths and angles (computed, gas phase, atoms numbered as in the SMILES, hydrogens last)

## O=C(O)/C=C/C=C\c1ccccc1

bond     length (Å)
O1=C2    1.206
C2-O3    1.352
C2-C4    1.471
C4=C5    1.343
C5-C6    1.446
C6=C7    1.348
C7-C8    1.468
C8:C9    1.399
C9:C10   1.390
C10:C11  1.390
C11:C12  1.391
C12:C13  1.388
C13:C8   1.400

angle        value (degrees)
O1-C2-O3     122.4
O1-C2-C4     126.1
O3-C2-C4     111.4
C2-C4-C5     120.1
C4-C5-C6     123.0
C5-C6-C7     126.1
C6-C7-C8     127.7
C7-C8-C9     122.8
C7-C8-C13    118.7
C9-C8-C13    118.5
C8-C9-C10    120.6
C9-C10-C11   120.3
C10-C11-C12  119.7
C11-C12-C13  120.0

## O=C(O)/C=C\C=C\c1ccccc1

bond     length (Å)
O1=C2    1.208
C2-O3    1.353
C2-C4    1.470
C4=C5    1.348
C5-C6    1.443
C6=C7    1.348
C7-C8    1.460
C8:C9    1.398
C9:C10   1.390
C10:C11  1.389
C11:C12  1.394
C12:C13  1.386
C13:C8   1.401

angle        value (degrees)
O1-C2-O3     121.7
O1-C2-C4     127.6
O3-C2-C4     110.7
C2-C4-C5     124.7
C4-C5-C6     127.5
C5-C6-C7     120.5
C6-C7-C8     126.5
C7-C8-C9     118.8
C7-C8-C13    122.8
C9-C8-C13    118.4
C8-C9-C10    121.0
C9-C10-C11   119.9
C10-C11-C12  119.6
C11-C12-C13  120.4

## C=C[C@@H](O/C=C/CCl)c1ccccc1

bond     length (Å)
C1=C2    1.330
C2-C3    1.501
C3-O4    1.422
O4-C5    1.351
C5=C6    1.336
C6-C7    1.482
C7-Cl8   1.805
C3-C9    1.514
C9:C10   1.390
C10:C11  1.392
C11:C12  1.389
C12:C13  1.392
C13:C14  1.389
C14:C9   1.393

angle        value (degrees)
C1-C2-C3     125.2
C2-C3-O4     108.0
C2-C3-C9     110.4
O4-C3-C9     112.0
C3-O4-C5     117.2
O4-C5-C6     128.5
C5-C6-C7     120.1
C6-C7-Cl8    111.3
C3-C9-C10    120.5
C3-C9-C14    120.0
C10-C9-C14   119.5
C9-C10-C11   120.4
C10-C11-C12  119.9
C11-C12-C13  119.8

## C#CCC(=O)O/N=C/c1ccc(F)cc1

bond     length (Å)
C1#C2    1.204
C2-C3    1.459
C3-C4    1.518
C4=O5    1.192
C4-O6    1.361
O6-N7    1.414
N7=C8    1.277
C8-C9    1.461
C9:C10   1.400
C10:C11  1.384
C11:C12  1.387
C12-F13  1.340
C12:C14  1.381
C14:C15  1.390
C15:C9   1.394

angle        value (degrees)
C1-C2-C3     179.1
C2-C3-C4     114.4
C3-C4-O5     124.8
C3-C4-O6     109.3
O5-C4-O6     125.9
C4-O6-N7     112.4
O6-N7-C8     108.4
N7-C8-C9     120.2
C8-C9-C10    121.7
C8-C9-C15    118.8
C10-C9-C15   119.5
C9-C10-C11   120.3
C10-C11-C12  118.7
C11-C12-F13  118.6

## CC(=O)[C@@]12CCN[C@@H]1c1cn[nH]c1N2

bond     length (Å)
C1-C2    1.507
C2=O3    1.213
C2-C4    1.518
C4-C5    1.541
C5-C6    1.521
C6-N7    1.462
N7-C8    1.468
C8-C9    1.497
C9:C10   1.411
C10:N11  1.331
N11:N12  1.366
N12:C13  1.341
C13-N14  1.393
C8-C4    1.596
C13:C9   1.364
N14-C4   1.482

angle      value (degrees)
C1-C2-O3   121.7
C1-C2-C4   117.4
O3-C2-C4   120.9
C2-C4-C5   112.8
C2-C4-C8   111.1
C2-C4-N14  109.8
C5-C4-C8   103.6
C5-C4-N14  110.9
C8-C4-N14  108.5
C4-C5-C6   103.1
C5-C6-N7   101.0
C6-N7-C8   106.2
N7-C8-C9   118.0
N7-C8-C4   103.4

## CC(=O)[C@@]12CCN[C@H]1c1cn[nH]c1N2

bond     length (Å)
C1-C2    1.501
C2=O3    1.215
C2-C4    1.555
C4-C5    1.529
C5-C6    1.563
C6-N7    1.491
N7-C8    1.448
C8-C9    1.499
C9:C10   1.408
C10:N11  1.332
N11:N12  1.365
N12:C13  1.340
C13-N14  1.414
C8-C4    1.534
C13:C9   1.380
N14-C4   1.478

angle      value (degrees)
C1-C2-O3   120.2
C1-C2-C4   122.4
O3-C2-C4   117.2
C2-C4-C5   108.9
C2-C4-C8   116.1
C2-C4-N14  106.7
C5-C4-C8   100.1
C5-C4-N14  123.5
C8-C4-N14  101.8
C4-C5-C6   102.5
C5-C6-N7   106.6
C6-N7-C8   101.9
N7-C8-C9   131.6
N7-C8-C4   102.2